**Computed bonds broken and formed (isolated molecules, 298.15 K, bond dissociation enthalpies in kJ/mol, machine-learned potential, ±2 kJ/mol)**

Nc1n[nH]c(C(=O)F)n1 + Cl (hydrogen chloride) → O=C(F)Cl + Nc1nc[nH]n1
Broken: C-C in Nc1n[nH]c(C(=O)F)n1 469, Cl-H in Cl (hydrogen chloride) 431
Formed: C-Cl in O=C(F)Cl 356, C-H in Nc1nc[nH]n1 495
ΔH = 900 - 851 = 49 kJ/mol

C#CCC=[O+][O-] + O (water) → [O-][O+]=CCO + C#C (acetylene)
Broken: C-C in C#CCC=[O+][O-] 376, O-H in O (water) 496
Formed: C-O in [O-][O+]=CCO 252, C-H in C#C (acetylene) 557
ΔH = 872 - 809 = 63 kJ/mol